# Calculated reaction enthalpies from bond strengths (gas phase, 298.15 K, bond dissociation enthalpies in kcal/mol, ±0.5 kcal/mol)

O=C(C=CCS)CF + chloromethane, CCl → CC=CCS + O=C(Cl)CF
Broken: C-C in O=C(C=CCS)CF 97.7, C-Cl in chloromethane, CCl 83.6
Formed: C-C in CC=CCS 102.0, C-Cl in O=C(Cl)CF 83.6
ΔH = 181.3 - 185.6 = -4.3 kcal/mol